Electron affinities of radicals (calculated, gas phase, 298.15 K, ±0.6 kcal/mol)

{"radical": "[CH2]C(=O)CCOC(=O)CC(C)(C)C", "anion": "[CH2-]C(=O)CCOC(=O)CC(C)(C)C", "electron_affinity_kcal_per_mol": 50.1}
{"radical": "CC(=O)[CH]COC(=O)CC(C)(C)C", "anion": "CC(=O)[CH-]COC(=O)CC(C)(C)C", "electron_affinity_kcal_per_mol": 53.3}
{"radical": "CC(=O)CCOC(=O)[CH]C(C)(C)C", "anion": "CC(=O)CCOC(=O)[CH-]C(C)(C)C", "electron_affinity_kcal_per_mol": 47.6}
{"radical": "[CH2]C(=O)COC=CC#N", "anion": "[CH2-]C(=O)COC=CC#N", "electron_affinity_kcal_per_mol": 60.2}
{"radical": "CC(=O)[CH]OC=CC#N", "anion": "CC(=O)[CH-]OC=CC#N", "electron_affinity_kcal_per_mol": 54.6}
{"radical": "[NH]Cc1ccc([N+](=O)[O-])nc1", "anion": "[NH-]Cc1ccc([N+](=O)[O-])nc1", "electron_affinity_kcal_per_mol": 41.0}
{"radical": "[CH2]S(=O)(=O)N1CCN(Cl)CC1", "anion": "[CH2-]S(=O)(=O)N1CCN(Cl)CC1", "electron_affinity_kcal_per_mol": 54.5}
{"radical": "[CH2]C(=O)C(C=O)C=CN(C)C", "anion": "[CH2-]C(=O)C(C=O)C=CN(C)C", "electron_affinity_kcal_per_mol": 52.8}
{"radical": "CC(=O)[C](C=O)C=CN(C)C", "anion": "CC(=O)[C-](C=O)C=CN(C)C", "electron_affinity_kcal_per_mol": 50.1}
{"radical": "[CH2]C(=O)Oc1cnccc1C(C)=O", "anion": "[CH2-]C(=O)Oc1cnccc1C(C)=O", "electron_affinity_kcal_per_mol": 60.9}
{"radical": "[CH2]C(=O)c1ccncc1OC(C)=O", "anion": "[CH2-]C(=O)c1ccncc1OC(C)=O", "electron_affinity_kcal_per_mol": 58.9}
{"radical": "CN=NCB([O])O", "anion": "CN=NCB([O-])O", "electron_affinity_kcal_per_mol": 73.4}
{"radical": "N#C[CH]CC(=O)OCc1ccc([N+](=O)[O-])cc1", "anion": "N#C[CH-]CC(=O)OCc1ccc([N+](=O)[O-])cc1", "electron_affinity_kcal_per_mol": 50.6}
{"radical": "N#CC[CH]C(=O)OCc1ccc([N+](=O)[O-])cc1", "anion": "N#CC[CH-]C(=O)OCc1ccc([N+](=O)[O-])cc1", "electron_affinity_kcal_per_mol": 62.7}
{"radical": "[C]#CCC(C(=O)NCC(=O)O)C(C)C", "anion": "[C-]#CCC(C(=O)NCC(=O)O)C(C)C", "electron_affinity_kcal_per_mol": 88.3}
{"radical": "C#CCC(C(=O)[N]CC(=O)O)C(C)C", "anion": "C#CCC(C(=O)[N-]CC(=O)O)C(C)C", "electron_affinity_kcal_per_mol": 86.4}
{"radical": "C#CCC(C(=O)N[CH]C(=O)O)C(C)C", "anion": "C#CCC(C(=O)N[CH-]C(=O)O)C(C)C", "electron_affinity_kcal_per_mol": 43.6}
{"radical": "C#CCC(C(=O)NCC([O])=O)C(C)C", "anion": "C#CCC(C(=O)NCC(=O)[O-])C(C)C", "electron_affinity_kcal_per_mol": 95.0}
{"radical": "CSC[N]S(=O)(=O)CN(C)C", "anion": "CSC[N-]S(=O)(=O)CN(C)C", "electron_affinity_kcal_per_mol": 75.7}
{"radical": "CSCNS(=O)(=O)[CH]N(C)C", "anion": "CSCNS(=O)(=O)[CH-]N(C)C", "electron_affinity_kcal_per_mol": 40.9}
{"radical": "[CH2]C(=O)NN1CCN([N+](=O)[O-])CC1", "anion": "[CH2-]C(=O)NN1CCN([N+](=O)[O-])CC1", "electron_affinity_kcal_per_mol": 47.5}
{"radical": "CC(=O)[N]N1CCN([N+](=O)[O-])CC1", "anion": "CC(=O)[N-]N1CCN([N+](=O)[O-])CC1", "electron_affinity_kcal_per_mol": 55.6}
{"radical": "[NH]C(=S)CCCl", "anion": "[NH-]C(=S)CCCl", "electron_affinity_kcal_per_mol": 72.1}